# Computed vibrations (gas phase, harmonic)

## Nc1ccc(-c2ccc([N+](=O)[O-])[nH]2)cc1, C10H9N3O2

Vibrational wavenumbers, cm⁻¹: 40, 58, 78, 112, 154, 204, 239, 276, 297, 352, 384, 413, 434, 478, 516, 555, 569, 589, 605, 638, 648, 689, 736, 758, 800, 819, 827, 836, 848, 890, 942, 953, 971, 1005, 1030, 1053, 1078, 1090, 1148, 1203, 1210, 1252, 1314, 1317, 1322, 1359, 1404, 1419, 1463, 1488, 1518, 1558, 1576, 1612, 1631, 1659, 1677, 3170, 3175, 3186, 3195, 3258, 3282, 3574, 3657, 3679
Zero-point energy: 4.976 eV
Entropy at 298.15 K (vibrations below 60 cm^-1 counted as 60): 463.1 J/(mol K)
Rotational constants (GHz): 2.071, 0.260, 0.234

## Nc1ccc(Br)[nH]1, C4H5BrN2

Vibrational wavenumbers, cm⁻¹: 61, 159, 199, 279, 354, 427, 485, 615, 646, 687, 773, 798, 838, 943, 1011, 1052, 1148, 1208, 1258, 1294, 1424, 1452, 1503, 1613, 1667, 3252, 3273, 3528, 3612, 3678
Zero-point energy: 2.432 eV
Entropy at 298.15 K (vibrations below 60 cm^-1 counted as 60): 357.8 J/(mol K)
Rotational constants (GHz): 6.010, 0.876, 0.768

## Nc1ccc(C2CCC2)[nH]1, C8H12N2

Vibrational wavenumbers, cm⁻¹: 41, 65, 103, 113, 218, 249, 365, 389, 421, 497, 553, 630, 672, 687, 722, 774, 789, 811, 837, 863, 914, 937, 946, 991, 1017, 1033, 1035, 1055, 1127, 1201, 1202, 1213, 1244, 1252, 1256, 1261, 1274, 1282, 1308, 1358, 1450, 1468, 1484, 1492, 1517, 1560, 1633, 1668, 3052, 3056, 3068, 3074, 3116, 3120, 3134, 3239, 3255, 3525, 3608, 3672
Zero-point energy: 5.201 eV
Entropy at 298.15 K (vibrations below 60 cm^-1 counted as 60): 406.6 J/(mol K)
Rotational constants (GHz): 3.280, 0.759, 0.683